# Geometry and vibrations of NN[C@H]1C[C@H](Cc2cn[nH]n2)S[C@@H](C(N)=O)C1, C9H16N6OS (computed, gas phase, Å, at the energy minimum)

33
C9H16N6OS
C -0.168 -1.032 0.744
C -0.623 1.500 0.775
H -2.116 -2.923 -0.452
H -2.656 1.982 3.021
N -0.346 -2.458 -1.220
C 2.154 0.318 -0.641
H -0.421 1.644 -0.286
H 2.159 -1.824 -0.489
H 1.603 1.099 -1.174
H 3.785 2.168 0.131
C -2.905 1.554 2.067
O 4.183 -0.320 -1.755
H -1.233 -1.201 0.917
N -4.058 0.724 0.555
H -0.314 2.411 1.288
H 0.069 0.292 2.408
H 5.201 1.720 -0.759
C 3.621 0.480 -1.037
H 1.810 -1.198 -2.094
H 0.010 -2.610 -2.154
C 0.206 0.329 1.325
H -4.860 0.383 0.057
H -0.396 -0.355 -1.282
N 4.218 1.614 -0.586
C 1.617 -1.047 -1.030
N -2.857 0.763 -0.002
N -1.769 -2.544 -1.321
N -4.154 1.184 1.788
H 0.382 -1.812 1.271
C 0.127 -1.163 -0.744
S 1.988 0.635 1.145
C -2.090 1.297 0.954
H -2.168 -1.613 -1.421

Harmonic vibrations (cm^-1): 28, 38, 51, 53, 91, 106, 126, 155, 175, 215, 270, 284, 306, 314, 336, 340, 349, 367, 414, 458, 474, 515, 538, 546, 585, 619, 672, 694, 697, 721, 775, 797, 846, 868, 870, 893, 904, 934, 958, 977, 990, 1030, 1062, 1069, 1092, 1113, 1126, 1148, 1164, 1166, 1194, 1200, 1206, 1224, 1242, 1258, 1271, 1304, 1311, 1329, 1337, 1342, 1358, 1370, 1386, 1402, 1423, 1426, 1478, 1484, 1492, 1498, 1514, 1566, 1625, 1688, 1770, 2925, 3027, 3044, 3046, 3055, 3067, 3096, 3101, 3117, 3271, 3430, 3518, 3564, 3589, 3679, 3726
Zero-point energy: 719.4 kJ/mol
Entropy at 298.15 K (vibrations below 60 cm^-1 counted as 60): 545.4 J/(mol K)
Rotational constants (GHz): 0.733, 0.254, 0.205